Enthalpies of isomers, calculated (isolated molecules, 298.15 K):

C6H11NO2 (±0.8 kJ/mol):

isomer: ΔH relative to the lowest isomer listed (kJ/mol)
CC[C@@H]1C[C@H](N)C(=O)O1: 0
CC[C@@H]1C[C@@H](N)C(=O)O1: 3

C8H13FO2 (±0.9 kJ/mol):

C=C(CF)CO/C=C\CCO: 0
C=C(CF)CO/C=C/CCO: 1

C16H28F2N2O2S (±4 kJ/mol):

CN[C@@H]1[C@H](C(F)F)C[C@@H]2CCC[C@@]21NS(=O)(=O)C1CCCCC1: 0
C[C@@H]1CS[C@@H]([C@H](N)O[C@@]2(F)CC[C@]2(F)[C@H](C)N2CCCOC2)C1: 121

C13H25NOS (±1.1 kJ/mol):

CO[C@@H]1C[C@@H]2CCC[C@@H](CN)C[C@H](SC)[C@H]21: 0
CO[C@@H]1C[C@H]2CCC[C@H](CN)C[C@@H](SC)[C@@H]21: 6
CO[C@@H]1C[C@@H]2CCC[C@@H](CN)C[C@H](SC)[C@@H]21: 16
CO[C@@H]1C[C@@H]2CCC[C@H](CN)C[C@H](SC)[C@@H]21: 26

C6H13NSi (±0.8 kJ/mol):

C=C/C=C/N(C)C[SiH3]: 0
C=C/C=C\N(C)C[SiH3]: 16

C11H24N2O (±1 kJ/mol):

CN[C@@H]1C[C@@H](C)CCOCN1C(C)C: 0
CN[C@@H]1C[C@H](C)CCOCN1C(C)C: 2

C11H15NO2 (±3 kJ/mol):

CC(=O)c1cccc(N(C)C)c1CO: 0
OCCC/C(Cc1ccccc1)=N\O: 96
C#CN1[C@@H](C(C)=O)CCC[C@H]1C(C)=O: 150

C12H16OSi (±1 kJ/mol):

C=C[C@@H]([SiH3])O/C=C\c1ccc(C)cc1: 0
C=C[C@@H]([SiH3])O/C=C/c1ccc(C)cc1: 3